Computed acidities (isolated molecules, 298.15 K, ±0.03 eV)

CC(c1csc(NC(=O)c2cocn2)n1)c1cnn(CC=O)n1:

| ion formed | atom | deprotonation enthalpy (eV) |
| --- | --- | --- |
| CC(c1csc([N-]C(=O)c2cocn2)n1)c1cnn(CC=O)n1 | N | 14.476 |
| CC(c1csc(NC(=O)c2cocn2)n1)c1cnn([CH-]C=O)n1 | C | 14.989 |

O=C(C=CCS)CBr:

| ion formed | atom | deprotonation enthalpy (eV) |
| --- | --- | --- |
| O=C(C=CC[S-])CBr | S | 14.687 |
| O=C(C=CCS)[CH-]Br | C | 15.089 |

CC(=O)NC(O)(O)Cc1ccc(N)cc1:

| ion formed | atom | deprotonation enthalpy (eV) |
| --- | --- | --- |
| CC(=O)[N-]C(O)(O)Cc1ccc(N)cc1 | N | 15.024 |
| CC(=O)NC([O-])(O)Cc1ccc(N)cc1 | O | 15.240 |
| CC(=O)NC(O)(O)Cc1ccc([NH-])cc1 | N | 15.570 |
| [CH2-]C(=O)NC(O)(O)Cc1ccc(N)cc1 | C | 15.695 |

COc1ccc(CN(C)C=CC(N)=O)cc1:

| ion formed | atom | deprotonation enthalpy (eV) |
| --- | --- | --- |
| COc1ccc(CN(C)C=CC([NH-])=O)cc1 | N | 15.712 |

C#Cc1ncccc1N(C)C:

| ion formed | atom | deprotonation enthalpy (eV) |
| --- | --- | --- |
| [C-]#Cc1ncccc1N(C)C | C | 15.966 |

CC1CCSC1NC(=O)c1ccccc1S(C)(=O)=O:

| ion formed | atom | deprotonation enthalpy (eV) |
| --- | --- | --- |
| CC1CCSC1[N-]C(=O)c1ccccc1S(C)(=O)=O | N | 14.860 |
| [CH2-]S(=O)(=O)c1ccccc1C(=O)NC1SCCC1C | C | 15.315 |

O=S(=O)(O)OCC(F)F:

| ion formed | atom | deprotonation enthalpy (eV) |
| --- | --- | --- |
| O=S(=O)([O-])OCC(F)F | O | 13.158 |